Enthalpies of homolysis of CC(C)CNCC1CC1, calculated (isolated molecules, 298.15 K, from a machine-learned potential, ±2 kJ/mol):

| bond | radicals formed | enthalpy of homolysis (kJ/mol) |
| --- | --- | --- |
| C-H | CC(C)CNCC1[CH]C1 + [H] (hydrogen atom) | 456.4 |
| C-H | CC(C)CNC[C]1CC1 + [H] (hydrogen atom) | 447.6 |
| C-H | [CH2]C(C)CNCC1CC1 + [H] (hydrogen atom) | 425.5 |
| C-H | C[C](C)CNCC1CC1 + [H] (hydrogen atom) | 404.9 |
| N-H | CC(C)C[N]CC1CC1 + [H] (hydrogen atom) | 391.5 |
| C-H | CC(C)[CH]NCC1CC1 + [H] (hydrogen atom) | 384.1 |
| C-H | CC(C)CN[CH]C1CC1 + [H] (hydrogen atom) | 381.6 |
| C-C | [CH2]NCC(C)C + [CH]1CC1 | 380.3 |
| C-C | [CH3] (methyl radical) + C[CH]CNCC1CC1 | 370.7 |
| C-N | [CH2]C(C)C + [NH]CC1CC1 | 346.5 |
| C-C | C[CH]C (isopropyl radical) + [CH2]NCC1CC1 | 335.1 |
| C-N | CC(C)C[NH] + [CH2]C1CC1 | 333.2 |